Computed bonds broken and formed (isolated molecules, 298.15 K, bond dissociation enthalpies in kcal/mol, machine-learned potential, ±0.6 kcal/mol):

COC(=O)COc1ccccc1 + F -> Fc1ccccc1 + COC(=O)CO: ΔH 2.2 kcal/mol
  broken: C-O in COC(=O)COc1ccccc1 102.3, F-H in F 136.3
  formed: C-F in Fc1ccccc1 126.6, O-H in COC(=O)CO 109.8

COC(=O)Cc1ccc(C)cc1 + C -> COC + Cc1ccc(CC=O)cc1: ΔH 31.7 kcal/mol
  broken: O-C in COC(=O)Cc1ccc(C)cc1 100.0, C-H in C 104.7
  formed: O-C in COC 83.5, C-H in Cc1ccc(CC=O)cc1 89.5